**Heats of reaction, computed (isolated molecules, 298.15 K, ±0.03 eV)**

reaction: type | ΔH (eV) | ΔG (eV)
- c1ccc(-c2c[nH]cn2)cc1 + chlorine (ClCl) → Clc1nc(-c2ccccc2)c[nH]1 + hydrogen chloride (Cl): chlorination of the aromatic ring | -1.189 | -1.167
- c1ccc(-c2c[nH]cn2)cc1 + chlorine (ClCl) → Clc1ccc(-c2c[nH]cn2)cc1 + hydrogen chloride (Cl): chlorination of the aromatic ring | -1.290 | -1.271
- c1ccc(-c2c[nH]cn2)cc1 + nitric acid (O[N+](=O)[O-]) → O=[N+]([O-])c1[nH]cnc1-c1ccccc1 + water (O): nitration of the aromatic ring with nitric acid | -1.136 | -1.062
- c1ccc(-c2c[nH]cn2)cc1 + nitric acid (O[N+](=O)[O-]) → O=[N+]([O-])c1nc(-c2ccccc2)c[nH]1 + water (O): nitration of the aromatic ring with nitric acid | -1.156 | -1.091
- c1ccc(Cc2c[nH]c(C3CC3)n2)cc1 + chlorine (ClCl) → Clc1[nH]c(C2CC2)nc1Cc1ccccc1 + hydrogen chloride (Cl): chlorination of the aromatic ring | -1.141 | -1.111
- c1ccc(Cc2c[nH]c(C3CC3)n2)cc1 + hydrogen ([H][H]) → CCCc1nc(Cc2ccccc2)c[nH]1: opening of the three-membered ring with hydrogen | -1.512 | -1.163
- c1ccc(Cc2c[nH]c(C3CC3)n2)cc1 + hydrogen ([H][H]) → CC(C)c1nc(Cc2ccccc2)c[nH]1: opening of the three-membered ring with hydrogen | -1.551 | -1.204
- c1ccc(Cc2c[nH]c(C3CC3)n2)cc1 + nitric acid (O[N+](=O)[O-]) → O=[N+]([O-])c1ccc(Cc2c[nH]c(C3CC3)n2)cc1 + water (O): nitration of the aromatic ring with nitric acid | -1.354 | -1.280
- c1ccc(Cc2nc(C3CC3)c[nH]2)cc1 + methane (C) → toluene (Cc1ccccc1) + Cc1nc(C2CC2)c[nH]1: exchange of groups with methane | 0.228 | 0.060
- c1ccc(Cc2nc(C3CC3)c[nH]2)cc1 + chlorine (ClCl) → ClC(c1ccccc1)c1nc(C2CC2)c[nH]1 + hydrogen chloride (Cl): chlorination of a saturated carbon | -1.170 | -1.139
- c1ccc(Cc2nc(C3CC3)c[nH]2)cc1 + nitric acid (O[N+](=O)[O-]) → O=[N+]([O-])c1ccc(Cc2nc(C3CC3)c[nH]2)cc1 + water (O): nitration of the aromatic ring with nitric acid | -1.313 | -1.242
- c1ccc(Cc2nc(C3CC3)c[nH]2)cc1 + chlorine (ClCl) → Clc1[nH]c(Cc2ccccc2)nc1C1CC1 + hydrogen chloride (Cl): chlorination of the aromatic ring | -1.165 | -1.141
- c1nc(C2CC2)c[nH]1 + hydrogen ([H][H]) → CCCc1c[nH]cn1: opening of the three-membered ring with hydrogen | -1.607 | -1.280
- c1nc(C2CC2)c[nH]1 + nitric acid (O[N+](=O)[O-]) → O=[N+]([O-])c1[nH]cnc1C1CC1 + water (O): nitration of the aromatic ring with nitric acid | -1.389 | -1.316
- c1nc(C2CC2)c[nH]1 + chlorine (ClCl) → Clc1nc(C2CC2)c[nH]1 + hydrogen chloride (Cl): chlorination of the aromatic ring | -1.175 | -1.154
- c1nc(C2CC2)c[nH]1 + chlorine (ClCl) → Clc1[nH]cnc1C1CC1 + hydrogen chloride (Cl): chlorination of the aromatic ring | -1.233 | -1.213
- Brc1cccc(Br)n1 + nitric acid (O[N+](=O)[O-]) → O=[N+]([O-])c1ccc(Br)nc1Br + water (O): nitration of the aromatic ring with nitric acid | -0.896 | -0.858
- Brc1cccc(Br)n1 + hydrogen chloride (Cl) → Clc1cccc(Br)n1 + hydrogen bromide (Br): exchange of bromine for chlorine | 0.023 | 0.006
- Brc1cccc(Br)n1 + chlorine (ClCl) → Clc1ccc(Br)nc1Br + hydrogen chloride (Cl): chlorination of the aromatic ring | -1.126 | -1.120
- Brc1cccc(Br)n1 + chlorine (ClCl) → Clc1cc(Br)nc(Br)c1 + hydrogen chloride (Cl): chlorination of the aromatic ring | -1.214 | -1.194
- C#Cc1cccc(Br)n1 + hydrogen ([H][H]) → C=Cc1cccc(Br)n1: hydrogenation of the C#C bond to C=C | -1.945 | -1.557
- C#Cc1cccc(Br)n1 + nitric acid (O[N+](=O)[O-]) → C#Cc1ccc([N+](=O)[O-])c(Br)n1 + water (O): nitration of the aromatic ring with nitric acid | -0.912 | -0.858
- C#Cc1cccc(Br)n1 + chlorine (ClCl) → C#Cc1cc(Cl)cc(Br)n1 + hydrogen chloride (Cl): chlorination of the aromatic ring | -1.224 | -1.205
- C#Cc1cccc(C#C)n1 + nitric acid (O[N+](=O)[O-]) → C#Cc1ccc([N+](=O)[O-])c(C#C)n1 + water (O): nitration of the aromatic ring with nitric acid | -1.000 | -0.962
- C#Cc1cccc(C#C)n1 + chlorine (ClCl) → C#Cc1cc(Cl)cc(C#C)n1 + hydrogen chloride (Cl): chlorination of the aromatic ring | -1.236 | -1.217
- C#Cc1cccc(C#C)n1 + hydrogen ([H][H]) → C#Cc1cccc(C=C)n1: hydrogenation of the C#C bond to C=C | -1.929 | -1.558
- C#Cc1cccc(C#C)n1 + nitric acid (O[N+](=O)[O-]) → C#Cc1cc([N+](=O)[O-])cc(C#C)n1 + water (O): nitration of the aromatic ring with nitric acid | -1.158 | -1.101
- C#Cc1cccc(C#N)n1 + nitric acid (O[N+](=O)[O-]) → C#Cc1ccc([N+](=O)[O-])c(C#N)n1 + water (O): nitration of the aromatic ring with nitric acid | -0.910 | -0.852
- C#Cc1cccc(C#N)n1 + chlorine (ClCl) → C#Cc1ccc(Cl)c(C#N)n1 + hydrogen chloride (Cl): chlorination of the aromatic ring | -1.142 | -1.121
- C#Cc1cccc(C#N)n1 + chlorine (ClCl) → C#Cc1nc(C#N)ccc1Cl + hydrogen chloride (Cl): chlorination of the aromatic ring | -1.165 | -1.143